Conformers, calculated (gas phase, atoms numbered as in the SMILES, hydrogens last, machine-learned potential, ±0.4 kJ/mol)

CC#C/N=C/C=C\c1ccc(F)cc1:

| conformer | shape | ΔE (kJ/mol) |
| --- | --- | --- |
| 1 | N4-C5-C6-C7 175°; C6-C7-C8-C9 -41° | 0.00 |
| 2 | N4-C5-C6-C7 -180°; C6-C7-C8-C9 -90° | 7.39 |
| 3 | N4-C5-C6-C7 0°; C6-C7-C8-C9 1° | 15.79 |
| 4 | N4-C5-C6-C7 6°; C6-C7-C8-C9 172° | 15.94 |

CC#C/N=C\C=C/c1ccc(F)cc1:

| conformer | shape | ΔE (kJ/mol) |
| --- | --- | --- |
| 1 | N4-C5-C6-C7 172°; C6-C7-C8-C9 -37° | 0.00 |
| 2 | N4-C5-C6-C7 -173°; C6-C7-C8-C9 39° | 0.05 |
| 3 | N4-C5-C6-C7 -44°; C6-C7-C8-C9 -26° | 12.98 |